Bond lengths and angles (computed, gas phase, atoms numbered as in the SMILES, hydrogens last)

CC[C@@H]1CC[C@@H](OC(F)(F)F)CC1:

bond	length (Å)
C1-C2	1.523
C2-C3	1.526
C3-C4	1.528
C4-C5	1.526
C5-C6	1.513
C6-O7	1.453
O7-C8	1.330
C8-F9	1.343
C8-F10	1.322
C8-F11	1.342
C6-C12	1.515
C12-C13	1.526
C13-C3	1.527

angle	value (degrees)
C1-C2-C3	114.2
C2-C3-C4	112.4
C2-C3-C13	110.8
C4-C3-C13	109.6
C3-C4-C5	112.0
C4-C5-C6	110.7
C5-C6-O7	107.0
C5-C6-C12	111.7
O7-C6-C12	109.8
C6-O7-C8	115.9
O7-C8-F9	113.1
O7-C8-F10	108.7
O7-C8-F11	112.8
F9-C8-F10	108.1

c1nc2c([nH]1)N[C@H](C[C@H]1CN1)C2:

bond	length (Å)
C1:N2	1.313
N2:C3	1.376
C3:C4	1.351
C4:N5	1.364
C4-N6	1.396
N6-C7	1.507
C7-C8	1.525
C8-C9	1.503
C9-C10	1.476
C10-N11	1.474
C7-C12	1.563
N5:C1	1.383
N11-C9	1.479
C12-C3	1.494

angle	value (degrees)
N2-C1-N5	112.7
C1-N2-C3	104.0
N2-C3-C4	111.2
N2-C3-C12	139.1
C4-C3-C12	109.2
C3-C4-N5	106.9
C3-C4-N6	116.5
N5-C4-N6	136.1
C4-N5-C1	105.2
C4-N6-C7	102.0
N6-C7-C8	110.1
N6-C7-C12	107.2
C8-C7-C12	111.1
C7-C8-C9	113.3

N#CCC[C@H](C#N)[N+](=O)[O-]:

bond	length (Å)
N1#C2	1.156
C2-C3	1.463
C3-C4	1.529
C4-C5	1.529
C5-C6	1.460
C6#N7	1.155
C5-N8	1.511
N8=O9	1.218
N8-O10	1.215

angle	value (degrees)
N1-C2-C3	176.7
C2-C3-C4	111.2
C3-C4-C5	111.8
C4-C5-C6	111.9
C4-C5-N8	107.8
C6-C5-N8	110.4
C5-C6-N7	174.6
C5-N8-O9	114.9
C5-N8-O10	118.2
O9-N8-O10	126.8

CCOC(=O)c1cccc(Cl)c1:

bond	length (Å)
C1-C2	1.506
C2-O3	1.440
O3-C4	1.339
C4=O5	1.206
C4-C6	1.489
C6:C7	1.393
C7:C8	1.388
C8:C9	1.391
C9:C10	1.389
C10-Cl11	1.731
C10:C12	1.387
C12:C6	1.393

angle	value (degrees)
C1-C2-O3	107.1
C2-O3-C4	114.9
O3-C4-O5	123.7
O3-C4-C6	112.4
O5-C4-C6	123.9
C4-C6-C7	118.0
C4-C6-C12	121.5
C7-C6-C12	120.5
C6-C7-C8	119.8
C7-C8-C9	120.4
C8-C9-C10	119.1
C9-C10-Cl11	119.3
C9-C10-C12	121.4
Cl11-C10-C12	119.2

CCc1ccc(S)cn1:

bond	length (Å)
C1-C2	1.527
C2-C3	1.501
C3:C4	1.393
C4:C5	1.386
C5:C6	1.391
C6-S7	1.761
C6:C8	1.395
C8:N9	1.330
N9:C3	1.339

angle	value (degrees)
C1-C2-C3	111.6
C2-C3-C4	122.1
C2-C3-N9	116.3
C4-C3-N9	121.5
C3-C4-C5	119.7
C4-C5-C6	118.7
C5-C6-S7	119.3
C5-C6-C8	117.7
S7-C6-C8	123.0
C6-C8-N9	123.7
C8-N9-C3	118.6